Geometry (computed, isolated molecules, Å, at the energy minimum)

22
C6H11N3O2
H -0.599 -0.021 2.407
N 0.226 -0.443 2.017
H -2.076 -0.434 -1.488
H -0.472 -1.233 -1.612
N -0.083 -3.261 3.976
H 1.472 -0.544 3.683
H -0.944 2.753 -2.559
H -1.033 2.414 -0.822
C -1.005 -0.328 -1.342
H 1.411 0.004 -2.224
C -1.239 2.010 -1.820
C 1.105 -1.184 2.884
H -2.310 1.839 -1.911
H 1.254 1.308 -1.037
H 1.216 1.680 -2.767
N -0.525 0.772 -2.080
O -0.878 -0.164 0.115
C 0.173 -0.766 0.687
C 0.916 0.949 -2.018
H 1.951 -1.519 2.290
O 0.982 -1.471 0.131
C 0.455 -2.360 3.490
SMILES: CN(C)COC(=O)NCC#N

20
C6H8BrN3OS
N -2.189 0.412 -2.804
H 1.381 -1.218 3.134
O 0.069 0.195 0.451
C -0.814 1.480 -1.094
C 0.785 -1.158 2.225
N -2.256 -1.862 -2.393
C 0.932 0.215 1.612
C 2.351 0.539 1.204
Br -1.105 3.161 -1.868
S -1.308 -1.302 -1.181
H 2.727 -0.222 0.521
H -0.254 -1.363 2.474
H 1.137 -1.920 1.531
H 2.991 0.563 2.085
H 2.396 1.509 0.716
N -0.077 1.475 -0.045
H -3.251 -0.977 -3.992
H 0.540 0.982 2.282
C -1.439 0.324 -1.727
C -2.617 -0.834 -3.131
SMILES: CC(C)O/N=C(/Br)c1ncns1